Electron affinities of radicals, calculated (isolated molecules, 298.15 K, ±0.5 kcal/mol)

radical: anion; electron affinity (kcal/mol)
CC#CC(=N)CC[NH]: CC#CC(=N)CC[NH-]; 20.9
FC(F)(F)CC=NC[S]: FC(F)(F)CC=NC[S-]; 57.0
[O]c1nc(C(F)F)no1: [O-]c1nc(C(F)F)no1; 91.2
CSC1CC(C[O])CO1: CSC1CC(C[O-])CO1; 50.6
[CH2]C(=O)n1cncn1: [CH2-]C(=O)n1cncn1; 60.2
[N-]=[N+]=N[CH]C(=O)O: [N-]=[N+]=N[CH-]C(=O)O; 41.5